## Isomers, computed (isolated molecules, 298.15 K, from a machine-learned potential, ±0.3 kcal/mol)

### C8H10N2O

isomer                         relative enthalpy (kcal/mol)
NCc1ccccc1C(N)=O               0.0
NCC(=O)Cc1ccncc1               22.1
O=C[C@@H]1CCCc2c[nH]nc21       27.2
CC(C)(C)c1coc(C#N)n1           29.7
C=CCc1cc(C(C)=O)[nH]n1         35.8
N#CC[C@@H]1C[C@H]1/C=C/C(N)=O  36.0
COc1ncc(C2CC2)cn1              41.8
CC#C/N=C/C=C\NC(C)=O           59.0
CC#CC[C@@](N)(C#N)[C@H]1CO1    86.5

### C12H12FNO2

isomer                              relative enthalpy (kcal/mol)
C=CO[C@@H](/C=C\c1ccc(F)cc1)C(N)=O  0.0
C=CO[C@@H](/C=C/c1ccc(F)cc1)C(N)=O  0.0

### C16H16O2

isomer                       relative enthalpy (kcal/mol)
C(=C/Oc1ccccc1)/OCCc1ccccc1  0.0
C(=C\Oc1ccccc1)/OCCc1ccccc1  1.1

### C14H31ClN2OSSi

isomer                                                          relative enthalpy (kcal/mol)
CN(C)[C@@H](O[C@@]1(S)[C@H](N)C[C@]1(Cl)C(C)(C)C)[Si](C)(C)C    0.0
CN(C)[C@@H](O[C@]1(S)[C@@H](N)C[C@@]1(Cl)C(C)(C)C)[Si](C)(C)C   2.8
CN(C)[C@@H](O[C@@]1(S)[C@@H](N)C[C@@]1(Cl)C(C)(C)C)[Si](C)(C)C  4.2
CN(C)[C@@H](O[C@@]1(S)[C@@H](N)C[C@]1(Cl)C(C)(C)C)[Si](C)(C)C   4.6